Computed enthalpies of homolysis of COCOC(=O)c1cccc(Cl)c1 (isolated molecules, 298.15 K, ±2 kJ/mol)

bond	radicals formed	enthalpy of homolysis (kJ/mol)
C-O	[CH3] + [O]COC(=O)c1cccc(Cl)c1	347
C-O	C[O] + [CH2]OC(=O)c1cccc(Cl)c1	371
C-O	[CH2]OC + [O]C(=O)c1cccc(Cl)c1	378
C-O	COC[O] + O=[C]c1cccc(Cl)c1	407
C-C	COCO[C]=O + Clc1c[c]ccc1	444
C-Cl	COCOC(=O)c1c[c]ccc1 + [Cl]	404
C-H	[CH2]OCOC(=O)c1cccc(Cl)c1 + [H]	409
C-H	CO[CH]OC(=O)c1cccc(Cl)c1 + [H]	410
C-H	COCOC(=O)c1[c]ccc(Cl)c1 + [H]	480
C-H	COCOC(=O)c1c[c]cc(Cl)c1 + [H]	474
C-H	COCOC(=O)c1cc[c]c(Cl)c1 + [H]	480
C-H	COCOC(=O)c1[c]c(Cl)ccc1 + [H]	483